Bond dissociation enthalpy by substituent (calculated, gas phase, 298.15 K, from a machine-learned potential, ±3 kJ/mol):

| substituent | molecule | product | bond dissociation enthalpy (kJ/mol) |
| --- | --- | --- | --- |
| methoxy | COCOC(=O)c1cccc(C#N)c1 | COCO[C]=O + N#Cc1c[c]ccc1 | 444.5 |
| carbamoyl | N#Cc1cccc(C(=O)OCC(N)=O)c1 | N#Cc1c[c]ccc1 + NC(=O)CO[C]=O | 448.2 |
| aminomethyl | N#Cc1cccc(C(=O)OCCN)c1 | N#Cc1c[c]ccc1 + NCCO[C]=O | 449.0 |
| phenyl | N#Cc1cccc(C(=O)OCc2ccccc2)c1 | N#Cc1c[c]ccc1 + O=[C]OCc1ccccc1 | 449.5 |
| acetoxy | CC(=O)OCOC(=O)c1cccc(C#N)c1 | CC(=O)OCO[C]=O + N#Cc1c[c]ccc1 | 450.1 |
| chloro | N#Cc1cccc(C(=O)OCCl)c1 | N#Cc1c[c]ccc1 + O=[C]OCCl | 450.5 |
| ethynyl | C#CCOC(=O)c1cccc(C#N)c1 | C#CCO[C]=O + N#Cc1c[c]ccc1 | 451.6 |
| hydroxy | N#Cc1cccc(C(=O)OCO)c1 | N#Cc1c[c]ccc1 + O=[C]OCO | 452.7 |
| methylsulfonyl | CS(=O)(=O)COC(=O)c1cccc(C#N)c1 | CS(=O)(=O)CO[C]=O + N#Cc1c[c]ccc1 | 453.4 |
| trifluoromethyl | N#Cc1cccc(C(=O)OCC(F)(F)F)c1 | N#Cc1c[c]ccc1 + O=[C]OCC(F)(F)F | 454.4 |
| methoxycarbonyl | COC(=O)COC(=O)c1cccc(C#N)c1 | COC(=O)CO[C]=O + N#Cc1c[c]ccc1 | 455.7 |
| carboxy | N#Cc1cccc(C(=O)OCC(=O)O)c1 | N#Cc1c[c]ccc1 + O=[C]OCC(=O)O | 456.0 |

| substituent | molecule | product | bond dissociation enthalpy (kJ/mol) |
| --- | --- | --- | --- |
| 4-chlorophenyl | COC(=O)c1nccc(-c2ccc(Cl)cc2)n1 | COC(=O)c1nc[c]c(-c2ccc(Cl)cc2)n1 + [H] | 473.1 |
| allyl | C=CCc1ccnc(C(=O)OC)n1 | C=CCc1[c]cnc(C(=O)OC)n1 + [H] | 477.8 |
| amino | COC(=O)c1nccc(N)n1 | COC(=O)c1nc[c]c(N)n1 + [H] | 478.2 |
| H | COC(=O)c1ncccn1 | COC(=O)c1nc[c]cn1 + [H] | 479.6 |
| mercapto | COC(=O)c1nccc(S)n1 | COC(=O)c1nc[c]c(S)n1 + [H] | 481.1 |
| propynyl | CC#Cc1ccnc(C(=O)OC)n1 | CC#Cc1[c]cnc(C(=O)OC)n1 + [H] | 481.6 |
| difluoromethyl | COC(=O)c1nccc(C(F)F)n1 | COC(=O)c1nc[c]c(C(F)F)n1 + [H] | 485.4 |
| methoxycarbonyl | COC(=O)c1ccnc(C(=O)OC)n1 | COC(=O)c1[c]cnc(C(=O)OC)n1 + [H] | 487.3 |
| formyl | COC(=O)c1nccc(C=O)n1 | COC(=O)c1nc[c]c(C=O)n1 + [H] | 487.9 |
| fluoro | COC(=O)c1nccc(F)n1 | COC(=O)c1nc[c]c(F)n1 + [H] | 487.9 |
| methylsulfonyl | COC(=O)c1nccc(S(C)(=O)=O)n1 | COC(=O)c1nc[c]c(S(C)(=O)=O)n1 + [H] | 490.5 |
| carboxy | COC(=O)c1nccc(C(=O)O)n1 | COC(=O)c1nc[c]c(C(=O)O)n1 + [H] | 491.0 |

| substituent | molecule | product | bond dissociation enthalpy (kJ/mol) |
| --- | --- | --- | --- |
| dimethylamino | CN(C)CS(=O)(=O)NCc1ccccc1 | CN(C)CS(=O)(=O)[N]Cc1ccccc1 + [H] | 425.1 |
| vinyl | C=CCS(=O)(=O)NCc1ccccc1 | C=CCS(=O)(=O)[N]Cc1ccccc1 + [H] | 428.4 |
| methoxy | COCS(=O)(=O)NCc1ccccc1 | COCS(=O)(=O)[N]Cc1ccccc1 + [H] | 429.6 |
| acetoxy | CC(=O)OCS(=O)(=O)NCc1ccccc1 | CC(=O)OCS(=O)(=O)[N]Cc1ccccc1 + [H] | 430.9 |
| ethynyl | C#CCS(=O)(=O)NCc1ccccc1 | C#CCS(=O)(=O)[N]Cc1ccccc1 + [H] | 431.6 |
| fluoro | O=S(=O)(CF)NCc1ccccc1 | O=S(=O)(CF)[N]Cc1ccccc1 + [H] | 432.6 |
| trifluoromethyl | O=S(=O)(CC(F)(F)F)NCc1ccccc1 | O=S(=O)(CC(F)(F)F)[N]Cc1ccccc1 + [H] | 433.1 |
| bromo | O=S(=O)(CBr)NCc1ccccc1 | O=S(=O)(CBr)[N]Cc1ccccc1 + [H] | 433.4 |
| chloro | O=S(=O)(CCl)NCc1ccccc1 | O=S(=O)(CCl)[N]Cc1ccccc1 + [H] | 434.3 |
| carboxy | O=C(O)CS(=O)(=O)NCc1ccccc1 | O=C(O)CS(=O)(=O)[N]Cc1ccccc1 + [H] | 440.6 |
| methoxycarbonyl | COC(=O)CS(=O)(=O)NCc1ccccc1 | COC(=O)CS(=O)(=O)[N]Cc1ccccc1 + [H] | 443.4 |
| methylsulfonyl | CS(=O)(=O)CS(=O)(=O)NCc1ccccc1 | CS(=O)(=O)CS(=O)(=O)[N]Cc1ccccc1 + [H] | 452.0 |